**Calculated binding of pairs of molecules (gas phase, best geometry found, against the relaxed molecules far apart, machine-learned potential, ±0.1 kcal/mol)**

pair: binding energy (kcal/mol)
- methane (C) with acetic acid (CC(=O)O): 1.5
- C[C@@H](Cl)CF with chloroform (ClC(Cl)Cl): 4.1
- O=C[C@@H]1CCO1 with chloromethane (CCl): 4.4
- fluorobenzene (Fc1ccccc1) with ethylene glycol (OCCO): 4.6
- C[C@@](N)(O)Br with furan (c1ccoc1): 4.7
- C#C/C(C)=C/Br with c1cnc[nH]1: 5.3
- dimethyl ether (COC) with dimethyl sulfoxide (CS(C)=O): 5.8
- Br[C@@H]1C=COC1 with acetone (CC(C)=O): 6.2
- OC/C=C/CS with ethanol (CCO): 7.6
- Brc1cc[nH]n1 with acetaldehyde (CC=O): 9.4
- C/N=C/N with uracil (O=c1cc[nH]c(=O)[nH]1): 17.1
- fluoride ([F-]) with nitromethane (C[N+](=O)[O-]): 27.4